Calculated reaction energies (isolated molecules, 298.15 K, ±3 kJ/mol)

reaction,type,reaction enthalpy (kJ/mol),Gibbs energy of reaction (kJ/mol)
C#CCC1CCC(C=O)C1 + water (O) → C#CCC1CCC(C(O)O)C1,hydration of the carbonyl group,-30,20
C#CCC1CCC(C=O)C1 + chlorine (ClCl) → C#CC(Cl)C1CCC(C=O)C1 + hydrogen chloride (Cl),chlorination of a saturated carbon,-116,-112
C#CCC1CCC(C=O)C1 + hydrogen cyanide (C#N) → C#CCC1CCC(C(O)C#N)C1,addition of hydrogen cyanide to the carbonyl group,-58,-11
C#CCC1CCC(C=O)C1 + methane (C) → acetylene (C#C) + CCC1CCC(C=O)C1,exchange of groups with methane,31,31
C#CCC1CCC(C=O)C1 + chlorine (ClCl) → C#CCC1CC(C=O)CC1Cl + hydrogen chloride (Cl),chlorination of a saturated carbon,-133,-129
C#CCC1CCC(C=O)C1 + hydrogen ([H][H]) → C=CCC1CCC(C=O)C1,hydrogenation of the C#C bond to C=C,-167,-131
C#CCC1CCC(C=O)C1 + hydrogen peroxide (OO) → C#CCC1CCC(C(=O)O)C1 + water (O),oxidation of the C(=O)-H group with hydrogen peroxide,-370,-364
C#CCC1CCC(C=O)C1 + methylamine (CN) → C#CCC1CCC(C=NC)C1 + water (O),imine formation with methylamine,-18,-12